**Enthalpies of isomers of C7H10O3 (calculated, gas phase, 298.15 K, ±0.8 kJ/mol)**

isomer	relative enthalpy (kJ/mol)
C=COC/C=C/C(=O)OC	0
C=COC/C=C\C(=O)OC	2